Computed conformers (gas phase, atoms numbered as in the SMILES, hydrogens last, from a machine-learned potential, ±0.4 kJ/mol)

**C=C[C@@H](CN)C[C@H](C=C)CO**

conformer,shape,ΔE (kJ/mol)
1,C1-C2-C3-C4 116°; C2-C3-C4-N5 66°; C3-C4-N5-H18 -60°; C2-C3-C6-C7 180°; C3-C6-C7-C8 -58°,0.00
2,C1-C2-C3-C4 -119°; C2-C3-C4-N5 68°; C3-C4-N5-H18 -53°; C2-C3-C6-C7 176°; C3-C6-C7-C8 -64°,3.20
3,C1-C2-C3-C4 108°; C2-C3-C4-N5 -66°; C3-C4-N5-H18 -180°; C2-C3-C6-C7 54°; C3-C6-C7-C8 -173°,3.92
4,C1-C2-C3-C4 113°; C2-C3-C4-N5 -177°; C3-C4-N5-H18 -179°; C2-C3-C6-C7 60°; C3-C6-C7-C8 178°,4.86
5,C1-C2-C3-C4 -119°; C2-C3-C4-N5 71°; C3-C4-N5-H18 -179°; C2-C3-C6-C7 -178°; C3-C6-C7-C8 -61°,6.51

**CCO[C@H]1CCCSC[C@H]1C(C)C**

conformer,shape,ΔE (kJ/mol)
1,C1-C2-O3-C4 172°; C2-O3-C4-C5 67°; C9-C10-C11-C12 166°,0.00
2,C1-C2-O3-C4 171°; C2-O3-C4-C5 64°; C9-C10-C11-C12 -83°,3.84
3,C1-C2-O3-C4 169°; C2-O3-C4-C5 64°; C9-C10-C11-C12 51°,4.27
4,C1-C2-O3-C4 -175°; C2-O3-C4-C5 80°; C9-C10-C11-C12 82°,7.63
5,C1-C2-O3-C4 84°; C2-O3-C4-C5 81°; C9-C10-C11-C12 -82°,9.77

**CCO[C@H]1CCCSC[C@@H]1C(C)C**

conformer,shape,ΔE (kJ/mol)
1,C1-C2-O3-C4 178°; C2-O3-C4-C5 81°; C9-C10-C11-C12 -179°,0.00
2,C1-C2-O3-C4 -70°; C2-O3-C4-C5 107°; C9-C10-C11-C12 -54°,2.05
3,C1-C2-O3-C4 -177°; C2-O3-C4-C5 86°; C9-C10-C11-C12 73°,4.26
4,C1-C2-O3-C4 -176°; C2-O3-C4-C5 86°; C9-C10-C11-C12 -70°,4.79
5,C1-C2-O3-C4 83°; C2-O3-C4-C5 83°; C9-C10-C11-C12 -50°,6.54

**CN(c1nnsn1)[C@H]1NCC[C@H]2C[C@](C)(CN)CS[C@H]21**

conformer,shape,ΔE (kJ/mol)
1,C1-N2-C3-N4 -174°; C1-N2-C8-N9 -36°; C13-C14-C16-N17 175°; C14-C16-N17-H38 -81°,0.00
2,C1-N2-C3-N4 9°; C1-N2-C8-N9 -35°; C13-C14-C16-N17 175°; C14-C16-N17-H38 -81°,1.36
3,C1-N2-C3-N4 -174°; C1-N2-C8-N9 -35°; C13-C14-C16-N17 -64°; C14-C16-N17-H38 72°,7.68

**CN(c1nnsn1)[C@H]1NCC[C@H]2C[C@@](C)(CN)CS[C@@H]21**

conformer,shape,ΔE (kJ/mol)
1,C1-N2-C3-N4 -178°; C1-N2-C8-N9 -69°; C13-C14-C16-N17 180°; C14-C16-N17-H38 -91°,0.00
2,C1-N2-C3-N4 -178°; C1-N2-C8-N9 -68°; C13-C14-C16-N17 55°; C14-C16-N17-H38 179°,2.95
3,C1-N2-C3-N4 7°; C1-N2-C8-N9 -68°; C13-C14-C16-N17 -55°; C14-C16-N17-H38 -80°,3.52
4,C1-N2-C3-N4 8°; C1-N2-C8-N9 -69°; C13-C14-C16-N17 -174°; C14-C16-N17-H38 55°,4.44
5,C1-N2-C3-N4 8°; C1-N2-C8-N9 -68°; C13-C14-C16-N17 81°; C14-C16-N17-H38 -49°,12.30

**c1nsc(CO[C@H]2CCCCCOC2)n1**

conformer,shape,ΔE (kJ/mol)
1,S3-C4-C5-O6 21°; C4-C5-O6-C7 80°; C5-O6-C7-C8 83°,0.00
2,S3-C4-C5-O6 -8°; C4-C5-O6-C7 169°; C5-O6-C7-C8 72°,3.08
3,S3-C4-C5-O6 -16°; C4-C5-O6-C7 -81°; C5-O6-C7-C8 153°,4.69
4,S3-C4-C5-O6 10°; C4-C5-O6-C7 -162°; C5-O6-C7-C8 171°,4.98
5,S3-C4-C5-O6 17°; C4-C5-O6-C7 83°; C5-O6-C7-C8 82°,8.80